Enthalpies of homolysis (computed, gas phase, 298.15 K, ±0.02 eV):

**COC(=O)C1CC(=O)N(N)C1**

bond,radicals formed,enthalpy of homolysis (eV)
C-O,C[O] (methoxy radical) + NN1CC([C]=O)CC1=O,4.379
C-H,[CH2]OC(=O)C1CC(=O)N(N)C1 + [H] (hydrogen atom),4.326
C-H,COC(=O)C1[CH]C(=O)N(N)C1 + [H] (hydrogen atom),4.141
C-H,COC(=O)C1[CH]N(N)C(=O)C1 + [H] (hydrogen atom),4.041
C-C,CO[C]=O + NN1C[CH]CC1=O,3.950
C-H,COC(=O)[C]1CC(=O)N(N)C1 + [H] (hydrogen atom),3.939
C-O,[CH3] (methyl radical) + NN1CC(C([O])=O)CC1=O,3.826
N-H,COC(=O)C1CC(=O)N([NH])C1 + [H] (hydrogen atom),3.608
N-N,COC(=O)C1C[N]C(=O)C1 + [NH2] (amino radical),3.286

**COC(=O)C1CC(=O)N(O)C1**

bond,radicals formed,enthalpy of homolysis (eV)
C-O,C[O] (methoxy radical) + O=[C]C1CC(=O)N(O)C1,4.394
C-H,[CH2]OC(=O)C1CC(=O)N(O)C1 + [H] (hydrogen atom),4.333
C-H,COC(=O)C1[CH]C(=O)N(O)C1 + [H] (hydrogen atom),4.135
C-H,COC(=O)C1[CH]N(O)C(=O)C1 + [H] (hydrogen atom),4.048
C-H,COC(=O)[C]1CC(=O)N(O)C1 + [H] (hydrogen atom),3.971
C-C,CO[C]=O + O=C1C[CH]CN1O,3.960
C-O,[CH3] (methyl radical) + [O]C(=O)C1CC(=O)N(O)C1,3.855
O-H,COC(=O)C1CC(=O)N([O])C1 + [H] (hydrogen atom),3.487
N-O,COC(=O)C1C[N]C(=O)C1 + [OH] (hydroxyl radical),3.005

**COC(=O)C1CC(=O)N(OC(C)=O)C1**

bond,radicals formed,enthalpy of homolysis (eV)
C-O,C[O] (methoxy radical) + CC(=O)ON1CC([C]=O)CC1=O,4.401
C-H,[CH2]OC(=O)C1CC(=O)N(OC(C)=O)C1 + [H] (hydrogen atom),4.331
C-H,[CH2]C(=O)ON1CC(C(=O)OC)CC1=O + [H] (hydrogen atom),4.282
C-H,COC(=O)C1[CH]C(=O)N(OC(C)=O)C1 + [H] (hydrogen atom),4.161
C-C,COC(=O)C1CC(=O)N(O[C]=O)C1 + [CH3] (methyl radical),4.142
C-H,COC(=O)C1[CH]N(OC(C)=O)C(=O)C1 + [H] (hydrogen atom),4.083
C-C,CO[C]=O + CC(=O)ON1C[CH]CC1=O,3.896
C-H,COC(=O)[C]1CC(=O)N(OC(C)=O)C1 + [H] (hydrogen atom),3.892
C-O,[CH3] (methyl radical) + CC(=O)ON1CC(C([O])=O)CC1=O,3.870
C-O,COC(=O)C1CC(=O)N([O])C1 + C[C]=O (acetyl radical),3.004
N-O,COC(=O)C1C[N]C(=O)C1 + CC([O])=O,2.520

**COC(=O)C1CC(=O)N(OC)C1**

bond,radicals formed,enthalpy of homolysis (eV)
C-O,C[O] (methoxy radical) + CON1CC([C]=O)CC1=O,4.383
C-H,[CH2]OC(=O)C1CC(=O)N(OC)C1 + [H] (hydrogen atom),4.329
C-H,[CH2]ON1CC(C(=O)OC)CC1=O + [H] (hydrogen atom),4.301
C-H,COC(=O)C1[CH]C(=O)N(OC)C1 + [H] (hydrogen atom),4.147
C-H,COC(=O)C1[CH]N(OC)C(=O)C1 + [H] (hydrogen atom),4.082
C-C,CO[C]=O + CON1C[CH]CC1=O,3.962
C-H,COC(=O)[C]1CC(=O)N(OC)C1 + [H] (hydrogen atom),3.956
C-O,[CH3] (methyl radical) + CON1CC(C([O])=O)CC1=O,3.831
N-O,COC(=O)C1C[N]C(=O)C1 + C[O] (methoxy radical),2.586
C-O,COC(=O)C1CC(=O)N([O])C1 + [CH3] (methyl radical),2.509